Enthalpies of isomers, computed (gas phase, 298.15 K)

C10H13NO2 (±1 kJ/mol):

isomer: relative enthalpy (kJ/mol)
C=CC[C@H](O)[C@@H](O)c1ccncc1: 4
C=CC[C@H](O)[C@H](O)c1ccncc1: 0

C16H12ClN (±1.2 kJ/mol):

N#CC/C=C\c1cccc(-c2ccc(Cl)cc2)c1: 6
N#CC/C=C/c1cccc(-c2ccc(Cl)cc2)c1: 0

C18H25F3N2O (±1.4 kJ/mol):

C[C@H]1CCC[C@@H]2CCC[C@]21CCc1cc(NO)ncc1C(F)(F)F: 12
C[C@H]1CCC[C@H]2CCC[C@]21CCc1cc(NO)ncc1C(F)(F)F: 7
C[C@H]1CCC[C@H]2CCC[C@@]21CCc1cc(NO)ncc1C(F)(F)F: 7
C[C@H]1CCC[C@@H]2CCC[C@@]21CCc1cc(NO)ncc1C(F)(F)F: 0

C6H15N5 (±0.9 kJ/mol):

NN[C@H]1N[C@@H](N)[C@H]2NCC[C@@H]12: 0
NN[C@H]1N[C@@H](N)[C@@H]2NCC[C@H]12: 2
NN[C@H]1N[C@@H](N)[C@H]2NCC[C@H]12: 42
NN[C@H]1N[C@H](N)[C@H]2NCC[C@@H]12: 7

C13H12FNO (±1.1 kJ/mol):

NC(=O)[C@@H]1C=C[C@H](c2ccc(F)cc2)C=C1: 0
NC(=O)[C@@H]1C=C[C@@H](c2ccc(F)cc2)C=C1: 2

C3HF3O3 (±1.7 kJ/mol):

O=CC(=O)OC(F)(F)F: 15
O=C(O)C(=O)C(F)(F)F: 0

C12H20F3NO4 (±4 kJ/mol):

CO[C@H]1CC[C@]2(OC(F)(F)F)C[C@@H](C)CO[C@]2(NO)C1: 0
C[C@H]1C[C@@H]([N+](=O)[O-])[C@](O)(C(C)(C)C)[C@H]1OCC(F)(F)F: 87

C5H9Cl (±0.7 kJ/mol):

CCC/C=C/Cl: 2
CCC/C=C\Cl: 0